Electron affinities of radicals, computed (gas phase, 298.15 K, from a machine-learned potential, ±0.5 kcal/mol)

radical: anion | electron affinity (kcal/mol)
Oc1ccc([S])nc1: Oc1ccc([S-])nc1 | 56.3
[S]c1ccc(-c2ccccc2)cn1: [S-]c1ccc(-c2ccccc2)cn1 | 62.5
[S]c1ccc(C2CC2)cn1: [S-]c1ccc(C2CC2)cn1 | 57.7
[S]c1ccc(Cc2ccccc2)cn1: [S-]c1ccc(Cc2ccccc2)cn1 | 60.4
[S]c1ccc(Cl)nc1: [S-]c1ccc(Cl)nc1 | 65.3